## Computed isomers (isolated molecules, 298.15 K)

### C5H6N2O2S (±1.9 kJ/mol)

isomer: ΔH relative to the lowest isomer listed (kJ/mol)
- CC(=O)ONc1cnsc1: 148
- COC(=O)Cc1cnsn1: 0
- NC(=O)N(O)c1cccs1: 110

### C14H18O3S (±1.2 kJ/mol)

- C=C[C@H](C[C@@H](C=C)S(C)(=O)=O)Oc1ccccc1: 0
- C=C[C@@H](C[C@@H](C=C)Oc1ccccc1)S(C)(=O)=O: 2

### C10H11NO3 (±1 kJ/mol)

- C=C[C@H](O/C=C\C(N)=O)c1ccco1: 2
- C=C[C@H](O/C=C/C(N)=O)c1ccco1: 0

### C14H26N3O2P (±1.3 kJ/mol)

- C[C@H]1C[C@H](C(C)(C)C)C[C@@]1(OCc1nnno1)P(C)C: 6
- C[C@H]1C[C@@H](C(C)(C)C)C[C@@]1(OCc1nnno1)P(C)C: 5
- C[C@H]1C[C@H](C(C)(C)C)C[C@]1(OCc1nnno1)P(C)C: 0
- C[C@H]1C[C@@H](C(C)(C)C)C[C@]1(OCc1nnno1)P(C)C: 0

### C11H19NO5 (±3 kJ/mol)

- COC(=O)[C@H]1C[C@@H](C(=O)O)[C@@H]1C(C)(C)CNO: 142
- CN[C@]1(C(=O)O)CO[C@](O)(C(C)(C)CC=O)C1: 0
- CC(=O)N[C@H]1CC[C@@H]2COO[C@]2(CO)C[C@@H]1O: 229
- C[C@H](CO)[C@H]1C[C@@H](/C=N/O)COC[C@@H]1C(=O)O: 175

### C11H19NO2S (±1 kJ/mol)

- C=C(OC)[C@H]1CCN(C)[C@H]2COCS[C@@H]21: 0
- C=C(OC)[C@H]1CCN(C)[C@H]2COCS[C@H]21: 11
- C=C(OC)[C@H]1CCN(C)[C@@H]2COCS[C@@H]12: 13
- C=C(OC)[C@H]1CCN(C)[C@@H]2COCS[C@H]12: 12

### C10H19NO (±0.9 kJ/mol)

- C=C[C@H](CO)C[C@H](C=C)N(C)C: 0
- C=C[C@H](CO)C[C@@H](C=C)N(C)C: 6

### C15H26N2O5 (±1.3 kJ/mol)

- CC[C@]1([N+](=O)[O-])CC[C@]2(COC3CCOCC3)[C@H](N)OC[C@H]21: 58
- CC[C@]1([N+](=O)[O-])CC[C@]2(COC3CCOCC3)[C@@H]1CO[C@H]2N: 62
- CC[C@]1([N+](=O)[O-])CC[C@]2(COC3CCOCC3)[C@@H](N)OC[C@@H]21: 0
- CC[C@]1([N+](=O)[O-])CC[C@]2(COC3CCOCC3)[C@@H](N)OC[C@H]21: 53